## Calculated isomers (isolated molecules, 298.15 K, from a machine-learned potential, ±0.011 eV)

### C11H22O3S2

isomer: relative enthalpy (eV)
CSCS(=O)(=O)[C@@H]1OCCC[C@H]1C(C)(C)C: 0.000
CSCS(=O)(=O)[C@@H]1OCCC[C@@H]1C(C)(C)C: 0.045

### C6H11FS

F[C@@H]1CCCC[C@H]1S: 0.000
F[C@@H]1CCCC[C@@H]1S: 0.011

### C3H4BrNO

N#CC[C@@H](O)Br: 0.000
BrC1=NOCC1: 1.648